Distorted molecules, computed positions (Å) and forces (eV/Å, ±0.009). Atoms in the order of the SMILES, hydrogens last

N/C=N\N:

Energy above the relaxed shape: 0.068 eV

atom x y z Fx Fy Fz
N1 0.390 -0.222 1.206 -1.028 0.291 -0.210
C2 0.530 -0.767 -0.073 1.196 -0.786 0.947
N3 0.041 -0.299 -1.141 -0.680 0.588 -0.409
N4 -0.835 0.810 -0.901 -0.545 -0.658 -1.205
H5 -0.529 0.246 1.331 0.977 -0.524 -0.086
H6 0.613 -0.854 1.962 -0.094 0.104 -0.201
H7 1.226 -1.628 -0.162 -0.612 0.672 0.067
H8 -0.349 1.556 -0.445 0.464 0.508 0.242
H9 -1.132 1.133 -1.833 0.322 -0.194 0.858

N#CCC(=N)CO:

Energy above the relaxed shape: 0.979 eV

atom x y z Fx Fy Fz
N1 2.881 -0.535 0.935 -7.258 -2.600 -2.396
C2 1.761 -0.952 0.559 11.027 3.700 3.572
C3 0.548 -1.420 0.135 -3.271 1.452 1.780
C4 -0.294 -0.309 -0.428 -1.886 -2.341 -3.485
N5 -0.980 -0.586 -1.514 0.747 0.903 1.921
C6 -0.329 0.927 0.294 -0.973 2.017 1.105
O7 -1.315 1.791 -0.300 0.608 -0.238 0.512
H8 0.642 -2.146 -0.548 0.296 -2.698 -2.615
H9 0.047 -1.843 1.015 -0.175 0.003 -0.142
H10 -1.594 0.222 -1.740 0.633 -0.454 0.164
H11 0.653 1.404 0.235 0.027 -0.077 0.330
H12 -0.605 0.702 1.357 0.418 0.328 -0.612
H13 -1.142 2.661 0.068 -0.192 0.006 -0.135

C=CC[C@@H]1CCC=C[C@H]1C(C)C:

Energy above the relaxed shape: 10.912 eV

atom x y z Fx Fy Fz
C1 -2.642 2.680 -2.027 0.815 0.181 -0.155
C2 -1.454 2.291 -1.688 7.213 -3.514 -2.866
C3 -0.824 1.501 -0.368 -1.892 14.218 -0.730
C4 -0.518 0.249 -0.278 0.337 -9.867 -7.855
C5 -1.788 -0.573 -0.456 -1.305 -1.639 0.959
C6 -1.489 -2.094 -0.625 1.507 0.428 -0.791
C7 -0.587 -2.590 0.410 3.896 3.332 3.216
C8 0.264 -1.733 1.174 -4.530 -2.054 -3.817
C9 0.058 -0.313 0.834 8.213 1.361 6.903
C10 1.888 0.241 0.706 -2.002 -5.747 3.425
C11 2.666 -0.596 -0.318 -7.096 -4.636 12.312
C12 2.482 0.265 2.251 -11.620 4.331 -5.230
H13 -2.942 3.079 -2.952 -0.248 0.473 -0.681
H14 -3.106 2.764 -1.139 -3.417 0.251 2.355
H15 -0.508 2.316 -2.652 -2.738 -0.232 2.817
H16 -1.550 1.724 0.386 -0.586 0.698 0.985
H17 0.077 2.206 -0.190 -1.241 -0.977 0.165
H18 0.151 0.077 -1.249 -0.859 -0.474 1.580
H19 -2.277 -0.319 0.618 0.043 -0.968 -2.622
H20 -2.396 -0.409 -1.358 -0.110 1.079 0.699
H21 -0.946 -2.295 -1.647 -1.448 0.421 1.503
H22 -2.337 -2.729 -0.488 -1.078 -0.057 -0.751
H23 -0.568 -3.555 0.760 -0.201 -2.521 0.042
H24 0.868 -2.130 1.980 -0.027 0.452 -0.030
H25 -0.154 0.222 1.828 -0.100 -0.320 -1.413
H26 1.744 1.112 0.308 -0.566 5.527 -1.531
H27 2.576 -1.683 0.173 1.109 1.836 -0.587
H28 3.488 -0.270 -0.255 11.681 3.892 -0.327
H29 2.240 -0.849 -1.063 -5.162 -1.692 -10.358
H30 2.485 -0.572 2.632 0.180 -8.451 3.645
H31 1.752 0.921 2.764 0.812 -0.210 0.022
H32 3.279 0.644 2.097 10.420 4.881 -0.883

O=C([SiH3])C(=O)[SiH3]:

Energy above the relaxed shape: 3.400 eV

atom x y z Fx Fy Fz
O1 0.684 -1.440 -0.527 0.348 -17.326 -5.764
C2 0.680 -0.426 -0.198 -1.655 16.483 5.838
Si3 2.121 0.682 0.226 3.211 -0.686 -2.802
C4 -0.673 0.314 0.089 3.183 6.383 1.921
O5 -0.453 1.593 0.488 -1.387 -5.924 -1.799
Si6 -2.155 -0.708 0.050 -5.299 3.435 -4.865
H7 2.365 1.175 1.504 -0.043 0.444 1.741
H8 3.345 -0.358 -0.187 -1.482 1.381 0.673
H9 2.202 1.796 -0.768 -0.108 -0.258 0.264
H10 -3.488 0.309 0.212 1.935 -1.627 0.380
H11 -2.033 -1.845 0.724 0.332 -2.872 2.207
H12 -2.526 -1.151 -1.548 0.965 0.564 2.206

C#C/C=C/C=C/c1ccc([N+](=O)[O-])cc1:

Energy above the relaxed shape: 0.361 eV

atom x y z Fx Fy Fz
C1 0.795 1.179 6.411 0.002 -0.006 -0.014
C2 0.848 0.750 5.283 -0.016 0.001 -0.066
C3 0.929 0.215 3.969 0.049 -0.106 -0.137
C4 0.266 0.730 2.914 -0.699 1.328 1.219
C5 0.283 0.254 1.603 3.950 -5.054 0.263
C6 -0.329 0.673 0.540 -1.803 1.741 -1.690
C7 -0.320 0.159 -0.827 0.111 -0.123 0.046
C8 -1.086 0.820 -1.796 0.000 0.002 0.038
C9 -1.126 0.376 -3.109 -0.006 0.002 0.023
C10 -0.385 -0.743 -3.450 0.008 0.002 0.029
N11 -0.422 -1.225 -4.833 -0.024 0.000 -0.018
O12 -1.137 -0.625 -5.623 0.012 0.004 0.002
O13 0.261 -2.199 -5.112 0.011 -0.009 -0.003
C14 0.389 -1.425 -2.521 -0.006 0.025 0.020
C15 0.416 -0.969 -1.214 0.003 -0.003 -0.006
H16 0.741 1.561 7.400 0.002 0.004 0.002
H17 1.559 -0.655 3.831 0.005 -0.019 -0.019
H18 -0.363 1.601 3.057 -0.011 0.122 0.322
H19 0.980 -0.704 1.470 -1.401 1.928 0.277
H20 -0.951 1.545 0.707 -0.207 0.168 -0.295
H21 -1.660 1.690 -1.510 0.008 -0.002 -0.001
H22 -1.717 0.876 -3.859 0.000 0.005 -0.005
H23 0.950 -2.291 -2.829 0.009 -0.015 -0.006
H24 1.015 -1.502 -0.490 0.001 0.009 0.019

CC(=O)OCOC(=S)CCCO:

Energy above the relaxed shape: 4.191 eV

atom x y z Fx Fy Fz
C1 -1.368 3.759 -0.893 -2.697 -7.379 3.352
C2 -0.458 2.529 -0.622 -3.473 7.432 3.467
O3 0.020 1.902 -1.435 3.076 -4.959 -4.076
O4 -0.258 2.643 0.688 3.406 -3.959 2.237
C5 0.753 1.448 1.177 -1.713 3.292 1.757
O6 -0.100 0.367 1.289 2.600 -2.239 -1.646
C7 0.722 -0.830 1.224 -4.768 0.619 1.909
S8 2.204 -1.027 1.661 2.967 0.407 0.078
C9 -0.238 -1.935 1.158 -3.321 -1.820 -2.147
C10 -0.618 -2.174 -0.421 -4.576 1.706 4.010
C11 0.497 -2.392 -1.180 5.098 5.295 -5.532
O12 1.401 -3.286 -0.864 1.549 -5.127 0.426
H13 -1.599 3.713 -1.824 -1.030 0.527 -6.198
H14 -2.336 3.439 -0.406 0.879 0.840 -0.045
H15 -1.018 4.569 -0.521 2.196 5.220 2.246
H16 1.071 1.659 2.259 -0.233 0.633 -1.881
H17 1.597 1.373 0.480 -0.599 -0.078 0.050
H18 -1.236 -1.716 1.679 1.606 0.087 -0.650
H19 0.047 -2.951 1.482 0.651 0.907 0.224
H20 -1.245 -1.331 -0.768 0.847 0.071 0.039
H21 -1.331 -2.959 -0.538 -0.399 -1.154 0.581
H22 1.189 -1.423 -1.263 -1.830 -0.581 0.341
H23 0.383 -2.500 -2.259 -1.086 -0.273 -0.034
H24 1.902 -3.052 -0.120 0.851 0.531 1.494

Cc1ccc(/C=C/C=C\CF)cc1:

Energy above the relaxed shape: 3.644 eV

atom x y z Fx Fy Fz
C1 2.970 3.653 1.003 4.930 -4.336 -0.771
C2 1.970 2.636 0.537 0.233 -1.277 1.730
C3 1.132 2.948 -0.475 1.975 0.897 0.527
C4 0.264 2.000 -0.879 -5.409 3.077 -6.077
C5 -0.096 0.874 -0.360 3.326 -5.016 6.296
C6 -1.089 -0.097 -0.727 0.076 8.526 -3.516
C7 -1.196 -1.299 -0.491 -2.311 -9.246 2.016
C8 -2.352 -2.125 -1.033 1.227 -0.022 1.610
C9 -2.541 -3.435 -0.753 -2.775 -0.592 -2.033
C10 -1.825 -4.439 0.009 3.909 1.197 2.784
F11 -2.631 -5.145 0.986 1.037 1.126 -1.863
C12 0.813 0.490 0.802 -2.272 -1.685 -1.118
C13 1.803 1.316 1.191 -0.005 2.466 -1.110
H14 2.625 4.345 1.691 -0.585 1.441 1.110
H15 3.859 2.898 1.589 -2.372 2.501 -1.273
H16 3.612 4.064 0.135 -1.421 -0.225 1.403
H17 1.312 3.903 -0.934 -0.531 0.087 -0.492
H18 -0.538 2.246 -1.732 2.031 0.107 1.280
H19 -1.761 0.343 -1.469 -0.256 -0.191 0.070
H20 -0.597 -1.870 0.235 0.095 0.543 -0.527
H21 -3.174 -1.617 -1.525 0.409 0.060 -0.410
H22 -3.394 -3.936 -1.300 0.526 0.885 0.667
H23 -0.977 -3.718 0.663 -2.056 -2.751 -1.506
H24 -1.267 -5.178 -0.665 -0.944 0.787 1.284
H25 0.638 -0.517 1.333 0.366 1.795 -0.832
H26 2.401 1.060 2.019 0.800 -0.155 0.754

COC[C@@H](C#N)CCCl:

Energy above the relaxed shape: 3.014 eV

atom x y z Fx Fy Fz
C1 -1.015 2.275 1.732 8.448 -0.528 3.891
O2 -0.732 0.965 1.295 -0.003 1.766 -0.106
C3 -0.613 1.086 -0.071 -2.776 -6.188 -0.787
C4 -0.214 -0.450 -0.540 -7.089 1.422 -3.180
C5 -0.407 -0.498 -2.045 -0.012 0.693 -0.106
N6 -0.541 -0.481 -3.200 0.096 -0.111 0.587
C7 1.053 -0.947 -0.273 3.611 1.878 7.118
C8 1.357 -2.303 -0.661 0.735 -1.793 4.892
Cl9 0.170 -3.467 0.069 -0.201 0.113 -0.555
H10 -0.229 3.130 1.480 -1.174 -1.990 -0.255
H11 -0.882 2.237 2.819 -0.409 -0.003 -0.076
H12 -1.870 2.620 1.534 -6.957 2.222 -2.012
H13 -1.584 1.367 -0.564 0.970 -0.154 0.335
H14 0.174 1.597 -0.405 3.016 2.878 -0.971
H15 -1.080 -1.179 -0.286 1.466 1.240 0.516
H16 1.803 -0.218 -0.568 0.386 -0.236 -0.509
H17 1.157 -0.782 1.057 -0.187 -0.852 -3.650
H18 2.246 -2.694 -0.139 0.031 0.628 -0.875
H19 1.395 -2.363 -1.649 0.050 -0.984 -4.254